Conformers (calculated, gas phase, atoms numbered as in the SMILES, hydrogens last, ±0.4 kJ/mol):

C[S@@](=O)NC(=O)NC(F)F

conformer: shape, ΔE (kJ/mol)
1: C1-S2-N4-C5 85°; S2-N4-C5-O6 -21°; N4-C5-N7-C8 169°; C5-N7-C8-F9 -102°, 0.0
2: C1-S2-N4-C5 83°; S2-N4-C5-O6 -16°; N4-C5-N7-C8 19°; C5-N7-C8-F9 55°, 5.4
3: C1-S2-N4-C5 82°; S2-N4-C5-O6 -17°; N4-C5-N7-C8 -25°; C5-N7-C8-F9 64°, 5.9

CC(O)(O)CCF

1: C1-C2-O3-H11 65°; C1-C2-O4-H12 167°; C1-C2-C5-C6 173°; C2-C5-C6-F7 63°, 0.0
2: C1-C2-O3-H11 177°; C1-C2-O4-H12 -53°; C1-C2-C5-C6 -61°; C2-C5-C6-F7 75°, 7.5
3: C1-C2-O3-H11 170°; C1-C2-O4-H12 -51°; C1-C2-C5-C6 60°; C2-C5-C6-F7 -76°, 8.1
4: C1-C2-O3-H11 164°; C1-C2-O4-H12 59°; C1-C2-C5-C6 -79°; C2-C5-C6-F7 -78°, 10.7
5: C1-C2-O3-H11 173°; C1-C2-O4-H12 -55°; C1-C2-C5-C6 -175°; C2-C5-C6-F7 -176°, 12.0